Conformers of NC/C=C/C=C/C=C\C(N)=O, computed (isolated molecules, atoms numbered as in the SMILES, hydrogens last, ±0.4 kJ/mol)

conformer: shape | relative energy (kJ/mol)
- 1: H12-N1-C2-C3 176°; N1-C2-C3-C4 124°; C3-C4-C5-C6 180°; C5-C6-C7-C8 180°; C7-C8-C9-N10 -179° | 0.0
- 2: H12-N1-C2-C3 63°; N1-C2-C3-C4 116°; C3-C4-C5-C6 -180°; C5-C6-C7-C8 180°; C7-C8-C9-N10 180° | 0.6
- 3: H12-N1-C2-C3 61°; N1-C2-C3-C4 124°; C3-C4-C5-C6 -180°; C5-C6-C7-C8 180°; C7-C8-C9-N10 -178° | 7.2
- 4: H12-N1-C2-C3 176°; N1-C2-C3-C4 126°; C3-C4-C5-C6 -179°; C5-C6-C7-C8 -177°; C7-C8-C9-N10 38° | 9.0
- 5: H12-N1-C2-C3 -53°; N1-C2-C3-C4 117°; C3-C4-C5-C6 -179°; C5-C6-C7-C8 -177°; C7-C8-C9-N10 39° | 9.6